Bond strengths of C=CCOC(=O)C(N)C(=O)O (calculated, isolated molecules, 298.15 K, some bonds left out, machine-learned potential, ±0.5 kcal/mol)

| bond | radicals formed | bond dissociation enthalpy (kcal/mol) |
| --- | --- | --- |
| C-C | C=CCOC(=O)[CH]N + O=[C]O | 71.9 |
| C-C | C=CCO[C]=O + N[CH]C(=O)O | 72.0 |
| C-H | C=CCOC(=O)[C](N)C(=O)O + hydrogen atom, [H] | 75.8 |
| C-O | allyl radical, [CH2]C=C + NC(C([O])=O)C(=O)O | 76.5 |
| C-N | C=CCOC(=O)[CH]C(=O)O + amino radical, [NH2] | 79.8 |
| C-H | C=C[CH]OC(=O)C(N)C(=O)O + hydrogen atom, [H] | 84.8 |
| C-C | vinyl radical, [CH]=C + [CH2]OC(=O)C(N)C(=O)O | 101.0 |
| C-O | C=CC[O] + NC([C]=O)C(=O)O | 101.4 |
| N-H | C=CCOC(=O)C([NH])C(=O)O + hydrogen atom, [H] | 104.2 |
| C-O | C=CCOC(=O)C(N)[C]=O + hydroxyl radical, [OH] | 109.9 |
| C-H | C=[C]COC(=O)C(N)C(=O)O + hydrogen atom, [H] | 110.8 |
| C-H | [CH]=CCOC(=O)C(N)C(=O)O + hydrogen atom, [H] | 112.1 |